Conformers of C=CCC(=S)OCCl (calculated, isolated molecules, atoms numbered as in the SMILES, hydrogens last, ±0.4 kJ/mol):

| conformer | shape | ΔE (kJ/mol) |
| --- | --- | --- |
| 1 | C1-C2-C3-C4 119°; C2-C3-C4-S5 -107°; C3-C4-O6-C7 -176°; C4-O6-C7-Cl8 84° | 0.0 |
| 2 | C1-C2-C3-C4 -117°; C2-C3-C4-S5 112°; C3-C4-O6-C7 -179°; C4-O6-C7-Cl8 83° | 0.3 |
| 3 | C1-C2-C3-C4 114°; C2-C3-C4-S5 99°; C3-C4-O6-C7 179°; C4-O6-C7-Cl8 84° | 1.0 |
| 4 | C1-C2-C3-C4 -4°; C2-C3-C4-S5 98°; C3-C4-O6-C7 176°; C4-O6-C7-Cl8 -83° | 2.0 |
| 5 | C1-C2-C3-C4 -117°; C2-C3-C4-S5 112°; C3-C4-O6-C7 178°; C4-O6-C7-Cl8 179° | 3.0 |